# Conformers, calculated (gas phase, atoms numbered as in the SMILES, hydrogens last, from a machine-learned potential, ±0.4 kJ/mol)

## CC(=O)O/C=C\c1cccc(Br)c1

| conformer | shape | energy above the lowest (kJ/mol) |
| --- | --- | --- |
| 1 | C1-C2-O4-C5 180°; C2-O4-C5-C6 179°; C5-C6-C7-C8 -180° | 0.0 |
| 2 | C1-C2-O4-C5 -179°; C2-O4-C5-C6 -178°; C5-C6-C7-C8 176° | 0.1 |
| 3 | C1-C2-O4-C5 179°; C2-O4-C5-C6 177°; C5-C6-C7-C8 2° | 1.5 |

## CC(=O)O/C=C/c1cccc(C#N)c1

| conformer | shape | energy above the lowest (kJ/mol) |
| --- | --- | --- |
| 1 | C1-C2-O4-C5 -179°; C2-O4-C5-C6 178°; C5-C6-C7-C8 -17° | 0.0 |
| 2 | C1-C2-O4-C5 180°; C2-O4-C5-C6 -177°; C5-C6-C7-C8 -161° | 0.8 |
| 3 | C1-C2-O4-C5 -179°; C2-O4-C5-C6 3°; C5-C6-C7-C8 156° | 14.1 |
| 4 | C1-C2-O4-C5 4°; C2-O4-C5-C6 -160°; C5-C6-C7-C8 -159° | 29.0 |
| 5 | C1-C2-O4-C5 5°; C2-O4-C5-C6 -152°; C5-C6-C7-C8 25° | 30.0 |